Computed bonds broken and formed (gas phase, 298.15 K, bond dissociation enthalpies in kJ/mol, from a machine-learned potential, ±2 kJ/mol)

C=CCCCC(C)C + C (methane) -> C=CC(C)CCC(C)C + [H][H] (hydrogen): ΔH 46.1 kJ/mol
  broken: C-H in C=CCCCC(C)C 355.4, C-H in C (methane) 438.0
  formed: C-C in C=CC(C)CCC(C)C 311.9, H-H in [H][H] (hydrogen) 435.4

C=CCCCC(F)(F)F + ClCl (chlorine) -> C=CCCl + FC(F)(F)CCCl: ΔH -81.4 kJ/mol
  broken: C-C in C=CCCCC(F)(F)F 317.2, Cl-Cl in ClCl (chlorine) 242.0
  formed: C-Cl in C=CCCl 290.4, C-Cl in FC(F)(F)CCCl 350.2